Computed acidities of COCC(Cl)CO (gas phase, 298.15 K, ±0.4 kcal/mol)

| ion formed | atom | deprotonation enthalpy (kcal/mol) |
| --- | --- | --- |
| COCC(Cl)C[O-] | O | 365.4 |